**Calculated conformers (gas phase, atoms numbered as in the SMILES, hydrogens last, from a machine-learned potential, ±0.1 kcal/mol)**

C=C/C=C(\C(=O)CF)c1ccc(C#N)cc1:

conformer: shape | relative energy (kcal/mol)
1: C1-C2-C3-C4 -180°; C3-C4-C5-O6 43°; C4-C5-C7-F8 24°; C3-C4-C9-C10 42° | 0.00
2: C1-C2-C3-C4 44°; C3-C4-C5-O6 -121°; C4-C5-C7-F8 4°; C3-C4-C9-C10 140° | 2.94
3: C1-C2-C3-C4 -35°; C3-C4-C5-O6 112°; C4-C5-C7-F8 175°; C3-C4-C9-C10 -142° | 3.22

CO[C@@](N)(C#N)CC(F)F:

1: C1-O2-C3-N4 -59°; O2-C3-N4-H14 -83°; O2-C3-C7-C8 53°; C3-C7-C8-F9 -179° | 0.00
2: C1-O2-C3-N4 -62°; O2-C3-N4-H14 62°; O2-C3-C7-C8 174°; C3-C7-C8-F9 -85° | 0.51
3: C1-O2-C3-N4 -173°; O2-C3-N4-H14 53°; O2-C3-C7-C8 48°; C3-C7-C8-F9 -175° | 0.52
4: C1-O2-C3-N4 -176°; O2-C3-N4-H14 51°; O2-C3-C7-C8 169°; C3-C7-C8-F9 -85° | 1.24

CP(C)NC(=O)NC=O:

1: C1-P2-N4-C5 51°; P2-N4-C5-O6 0°; N4-C5-N7-C8 0°; C5-N7-C8-O9 0°; hydrogen bond N4-H···O9 1.91 Å | 0.00
2: C1-P2-N4-C5 177°; P2-N4-C5-O6 6°; N4-C5-N7-C8 -1°; C5-N7-C8-O9 0°; hydrogen bond N4-H···O9 1.93 Å | 1.75
3: C1-P2-N4-C5 -130°; P2-N4-C5-O6 180°; N4-C5-N7-C8 -179°; C5-N7-C8-O9 180° | 2.49
4: C1-P2-N4-C5 51°; P2-N4-C5-O6 1°; N4-C5-N7-C8 -180°; C5-N7-C8-O9 -180° | 3.59
5: C1-P2-N4-C5 82°; P2-N4-C5-O6 -3°; N4-C5-N7-C8 177°; C5-N7-C8-O9 178° | 5.89

C=CO[C@@H](/C=C/c1ccc(C#N)cc1)CC#N:

1: C1-C2-O3-C4 -8°; C2-O3-C4-C5 82°; O3-C4-C5-C6 5°; C5-C6-C7-C8 -14°; O3-C4-C15-C16 179° | 0.00
2: C1-C2-O3-C4 -1°; C2-O3-C4-C5 160°; O3-C4-C5-C6 -144°; C5-C6-C7-C8 158°; O3-C4-C15-C16 172° | 0.73
3: C1-C2-O3-C4 -9°; C2-O3-C4-C5 82°; O3-C4-C5-C6 8°; C5-C6-C7-C8 12°; O3-C4-C15-C16 66° | 0.87
4: C1-C2-O3-C4 -6°; C2-O3-C4-C5 79°; O3-C4-C5-C6 13°; C5-C6-C7-C8 168°; O3-C4-C15-C16 -63° | 1.07
5: C1-C2-O3-C4 157°; C2-O3-C4-C5 161°; O3-C4-C5-C6 -2°; C5-C6-C7-C8 -15°; O3-C4-C15-C16 178° | 1.50

N#CCC/C=C/Cc1ccccc1:

1: C2-C3-C4-C5 64°; C3-C4-C5-C6 -114°; C5-C6-C7-C8 -2°; C6-C7-C8-C9 90° | 0.00
2: C2-C3-C4-C5 59°; C3-C4-C5-C6 113°; C5-C6-C7-C8 117°; C6-C7-C8-C9 110° | 0.19
3: C2-C3-C4-C5 180°; C3-C4-C5-C6 118°; C5-C6-C7-C8 1°; C6-C7-C8-C9 89° | 0.25
4: C2-C3-C4-C5 -61°; C3-C4-C5-C6 -117°; C5-C6-C7-C8 121°; C6-C7-C8-C9 98° | 0.48
5: C2-C3-C4-C5 177°; C3-C4-C5-C6 114°; C5-C6-C7-C8 119°; C6-C7-C8-C9 94° | 0.62

CS[C@@H]1C[C@@H](N)OCC[C@H]1S(C)(=O)=O:

1: C1-S2-C3-C4 -61°; C4-C5-N6-H22 176°; C9-C10-S11-C12 -172° | 0.00
2: C1-S2-C3-C4 -139°; C4-C5-N6-H22 59°; C9-C10-S11-C12 -72° | 0.03
3: C1-S2-C3-C4 -80°; C4-C5-N6-H22 177°; C9-C10-S11-C12 -145° | 2.06
4: C1-S2-C3-C4 -79°; C4-C5-N6-H22 -159°; C9-C10-S11-C12 -171° | 2.23
5: C1-S2-C3-C4 52°; C4-C5-N6-H22 170°; C9-C10-S11-C12 -174° | 2.40